Proton affinities of COc1ccc(C(=O)CC=O)cc1, calculated (isolated molecules, 298.15 K, ±0.6 kcal/mol)

ion formed: atom; proton affinity (kcal/mol)
COc1ccc(C(=[OH+])CC=O)cc1: O; 217.3
C[OH+]c1ccc(C(=O)CC=O)cc1: O; 182.3